## Enthalpies of isomers, computed (isolated molecules, 298.15 K, machine-learned potential, ±0.2 kcal/mol)

### C14H21Cl

isomer	enthalpy above the lowest of these (kcal/mol)
C=C/C(Cl)=C/[C@]12CCCCC[C@@H]1CCC2	0.0
C=C/C(Cl)=C/[C@]12CCCCC[C@H]1CCC2	0.4
C=C/C(Cl)=C\[C@]12CCCCC[C@@H]1CCC2	1.8
C=C/C(Cl)=C\[C@]12CCCCC[C@H]1CCC2	2.5

### C9H18S

isomer	enthalpy above the lowest of these (kcal/mol)
CS[C@H]1CCC[C@@H]1C(C)C	0.0
CS[C@H]1CCC[C@H]1C(C)C	0.7